# Six-legged bug cut from gold, Au40, computed

Root-mean-square spreads of the atoms along three axes (Å): as cut 4.6 × 3.4 × 1.8, relaxed 2.8 × 2.6 × 2.0

Energy released: 26.0 eV, error not measured